Conformers of C=C[C@H]1CC[C@](N)([Si](C)(C)C)CC[C@@H]1C(N)=O, computed (gas phase, atoms numbered as in the SMILES, hydrogens last, from a machine-learned potential, ±0.004 eV)

conformer: shape | ΔE (eV)
1: C1-C2-C3-C4 127°; C5-C6-N7-H26 -68°; C5-C6-Si8-C9 -70°; C13-C14-C15-N16 110°; C14-C15-N16-H42 173° | 0.000
2: C1-C2-C3-C4 129°; C5-C6-N7-H26 -179°; C5-C6-Si8-C9 -69°; C13-C14-C15-N16 98°; C14-C15-N16-H42 176° | 0.008
3: C1-C2-C3-C4 -12°; C5-C6-N7-H26 -61°; C5-C6-Si8-C9 51°; C13-C14-C15-N16 96°; C14-C15-N16-H42 -175° | 0.049
4: C1-C2-C3-C4 -130°; C5-C6-N7-H26 -178°; C5-C6-Si8-C9 55°; C13-C14-C15-N16 91°; C14-C15-N16-H42 0° | 0.062
5: C1-C2-C3-C4 -129°; C5-C6-N7-H26 -169°; C5-C6-Si8-C9 -56°; C13-C14-C15-N16 65°; C14-C15-N16-H42 -1° | 0.075